# Calculated conformers (isolated molecules, atoms numbered as in the SMILES, hydrogens last, machine-learned potential, ±0.4 kJ/mol)

## O=C(Nc1cc[nH]n1)c1cc(S)cc2[nH]cnc12

conformer	shape	relative energy (kJ/mol)
1	O1-C2-N3-C4 0°; C2-N3-C4-C5 -1°; O1-C2-C9-C10 1°; C10-C11-S12-H24 -14°; hydrogen bond N3-H···N17 1.97 Å	0.00
2	O1-C2-N3-C4 1°; C2-N3-C4-C5 0°; O1-C2-C9-C10 0°; C10-C11-S12-H24 -178°; hydrogen bond N3-H···N17 1.97 Å	2.21
3	O1-C2-N3-C4 1°; C2-N3-C4-C5 0°; O1-C2-C9-C10 -1°; C10-C11-S12-H24 -106°; hydrogen bond N3-H···N17 1.97 Å	4.14

## O=C(Nc1cc[nH]n1)c1ccccn1

conformer	shape	relative energy (kJ/mol)
1	O1-C2-N3-C4 0°; C2-N3-C4-C5 0°; O1-C2-C9-C10 0°	0.00
2	O1-C2-N3-C4 0°; C2-N3-C4-C5 179°; O1-C2-C9-C10 0°; hydrogen bond N3-H···N14 2.11 Å	25.41

## O=C(Nc1ccc(C(=O)O)cc1)Nc1c(CCF)ccc(F)c1Cl

conformer	shape	relative energy (kJ/mol)
1	O1-C2-N3-C4 -5°; C2-N3-C4-C5 -176°; C6-C7-C8-O9 0°; C7-C8-O10-H28 180°; O1-C2-N13-C14 -171°	0.00
2	O1-C2-N3-C4 3°; C2-N3-C4-C5 173°; C6-C7-C8-O9 1°; C7-C8-O10-H28 -180°; O1-C2-N13-C14 158°	0.92
3	O1-C2-N3-C4 6°; C2-N3-C4-C5 0°; C6-C7-C8-O9 180°; C7-C8-O10-H28 -180°; O1-C2-N13-C14 171°	1.75
4	O1-C2-N3-C4 -3°; C2-N3-C4-C5 -7°; C6-C7-C8-O9 0°; C7-C8-O10-H28 -180°; O1-C2-N13-C14 8°	5.37
5	O1-C2-N3-C4 3°; C2-N3-C4-C5 7°; C6-C7-C8-O9 -180°; C7-C8-O10-H28 180°; O1-C2-N13-C14 -8°	5.49